## Proton affinities, computed (isolated molecules, 298.15 K, from a machine-learned potential, ±0.5 kcal/mol)

### Fc1cnc(S)nc1

ion formed,atom,proton affinity (kcal/mol)
Fc1cnc(S)[nH+]c1,N,206.9
Fc1cnc([SH2+])nc1,S,180.2

### Fc1cncnc1

ion formed,atom,proton affinity (kcal/mol)
Fc1cnc[nH+]c1,N,205.3

### Fc1ncc(S)cn1

ion formed,atom,proton affinity (kcal/mol)
Fc1ncc(S)c[nH+]1,N,202.7
Fc1ncc([SH2+])cn1,S,172.4

### N#Cc1cnc(S)nc1

ion formed,atom,proton affinity (kcal/mol)
N#Cc1cnc(S)[nH+]c1,N,200.8
[NH+]#Cc1cnc(S)nc1,N,187.5
N#Cc1cnc([SH2+])nc1,S,173.0

### N#Cc1cncnc1

ion formed,atom,proton affinity (kcal/mol)
N#Cc1cnc[nH+]c1,N,198.7
[NH+]#Cc1cncnc1,N,182.6

### N#Cc1ncc(F)cn1

ion formed,atom,proton affinity (kcal/mol)
N#Cc1ncc(F)c[nH+]1,N,192.4
[NH+]#Cc1ncc(F)cn1,N,185.8

### N#Cc1ncc(N)cn1

ion formed,atom,proton affinity (kcal/mol)
N#Cc1ncc(N)c[nH+]1,N,206.1
[NH+]#Cc1ncc(N)cn1,N,197.6
N#Cc1ncc([NH3+])cn1,N,185.5

### N#Cc1ncc(O)cn1

ion formed,atom,proton affinity (kcal/mol)
N#Cc1ncc(O)c[nH+]1,N,199.9
[NH+]#Cc1ncc(O)cn1,N,191.3
N#Cc1ncc([OH2+])cn1,O,152.7

### N#Cc1ncc(S)cn1

ion formed,atom,proton affinity (kcal/mol)
N#Cc1ncc(S)c[nH+]1,N,199.6
[NH+]#Cc1ncc(S)cn1,N,190.5

### NCc1cnc(F)nc1

ion formed,atom,proton affinity (kcal/mol)
NCc1cnc(F)[nH+]c1,N,210.4
[NH3+]Cc1cnc(F)nc1,N,207.4

### NCc1cncnc1

ion formed,atom,proton affinity (kcal/mol)
NCc1cnc[nH+]c1,N,219.4
[NH3+]Cc1cncnc1,N,210.4

### NCc1ncc(N)cn1

ion formed,atom,proton affinity (kcal/mol)
NCc1ncc(N)c[nH+]1,N,231.8
Nc1cnc(C[NH3+])nc1,N,229.2
NCc1ncc([NH3+])cn1,N,199.0